**Vibrations of CO[C@]1(Oc2ccccc2)CCC[C@@H]2CCCS[C@@H]21, C16H22O2S (calculated, gas phase, harmonic)**

Harmonic vibrations (cm^-1): 31, 51, 66, 88, 107, 128, 142, 170, 197, 218, 228, 242, 278, 312, 315, 333, 335, 391, 406, 420, 426, 475, 512, 516, 553, 592, 617, 620, 673, 693, 707, 733, 758, 783, 817, 849, 852, 862, 873, 902, 917, 926, 946, 968, 985, 987, 1002, 1006, 1019, 1035, 1046, 1052, 1074, 1095, 1097, 1114, 1129, 1145, 1169, 1170, 1180, 1186, 1189, 1207, 1218, 1238, 1241, 1259, 1287, 1298, 1310, 1314, 1328, 1332, 1347, 1353, 1356, 1380, 1389, 1394, 1399, 1411, 1474, 1481, 1487, 1489, 1490, 1493, 1500, 1505, 1505, 1521, 1528, 1633, 1647, 3025, 3030, 3031, 3032, 3035, 3039, 3042, 3054, 3070, 3073, 3077, 3086, 3088, 3104, 3106, 3122, 3146, 3181, 3188, 3199, 3209, 3231
Zero-point energy: 222.6 kcal/mol
Entropy at 298.15 K (vibrations below 60 cm^-1 counted as 60): 551.4 J/(mol K)
Rotational constants (GHz): 0.764, 0.225, 0.202